Conformers (calculated, gas phase, atoms numbered as in the SMILES, hydrogens last, ±0.4 kJ/mol)

CS(=O)(=O)[C@H]1CCC[C@H]1CCO

conformer: shape, relative energy (kJ/mol)
1: C1-S2-C5-C6 67°; C8-C9-C10-C11 -168°; C9-C10-C11-O12 -58°; C10-C11-O12-H28 -47°; hydrogen bond O12-H···O4 1.96 Å, 0.0
2: C1-S2-C5-C6 -65°; C8-C9-C10-C11 -157°; C9-C10-C11-O12 -51°; C10-C11-O12-H28 -53°; hydrogen bond O12-H···O3 1.94 Å, 7.3
3: C1-S2-C5-C6 63°; C8-C9-C10-C11 -175°; C9-C10-C11-O12 56°; C10-C11-O12-H28 178°, 11.1
4: C1-S2-C5-C6 65°; C8-C9-C10-C11 -176°; C9-C10-C11-O12 56°; C10-C11-O12-H28 69°, 11.9
5: C1-S2-C5-C6 57°; C8-C9-C10-C11 -65°; C9-C10-C11-O12 -59°; C10-C11-O12-H28 -67°, 14.3

CS(=O)(=O)[C@H]1CCC[C@@H]1CCO

1: C1-S2-C5-C6 71°; C8-C9-C10-C11 169°; C9-C10-C11-O12 68°; C10-C11-O12-H28 -91°; hydrogen bond O12-H···O3 1.89 Å, 0.0
2: C1-S2-C5-C6 -56°; C8-C9-C10-C11 175°; C9-C10-C11-O12 -59°; C10-C11-O12-H28 92°; hydrogen bond O12-H···O4 1.97 Å, 4.9

N#CCOC(=O)NCS

1: C2-C3-O4-C5 -79°; C3-O4-C5-O6 -3°; O4-C5-N7-C8 -169°; C5-N7-C8-S9 75°; N7-C8-S9-H15 -70°, 0.0
2: C2-C3-O4-C5 82°; C3-O4-C5-O6 4°; O4-C5-N7-C8 -168°; C5-N7-C8-S9 75°; N7-C8-S9-H15 -73°, 0.2
3: C2-C3-O4-C5 -176°; C3-O4-C5-O6 1°; O4-C5-N7-C8 -169°; C5-N7-C8-S9 74°; N7-C8-S9-H15 -71°, 0.9
4: C2-C3-O4-C5 -83°; C3-O4-C5-O6 -2°; O4-C5-N7-C8 15°; C5-N7-C8-S9 72°; N7-C8-S9-H15 76°, 10.9